Calculated bond strengths (gas phase, 298.15 K, machine-learned potential, ±0.02 eV):

CC(=O)Oc1ccc2ccc(C(F)(F)F)nc2c1:

bond: radicals formed | bond dissociation enthalpy (eV)
- C-O: C[C]=O + [O]c1ccc2ccc(C(F)(F)F)nc2c1 | 3.315
- C-C: [CH3] + O=[C]Oc1ccc2ccc(C(F)(F)F)nc2c1 | 4.069
- C-H: [CH2]C(=O)Oc1ccc2ccc(C(F)(F)F)nc2c1 + [H] | 4.271
- C-O: CC([O])=O + FC(F)(F)c1ccc2cc[c]cc2n1 | 4.341
- C-C: CC(=O)Oc1ccc2cc[c]nc2c1 + F[C](F)F | 4.456
- C-H: CC(=O)Oc1ccc2[c]cc(C(F)(F)F)nc2c1 + [H] | 4.898
- C-H: CC(=O)Oc1c[c]c2ccc(C(F)(F)F)nc2c1 + [H] | 4.922
- C-H: CC(=O)Oc1[c]cc2ccc(C(F)(F)F)nc2c1 + [H] | 4.944
- C-H: CC(=O)Oc1ccc2c[c]c(C(F)(F)F)nc2c1 + [H] | 4.970
- C-H: CC(=O)Oc1[c]c2nc(C(F)(F)F)ccc2cc1 + [H] | 5.095
- C-F: CC(=O)Oc1ccc2ccc([C](F)F)nc2c1 + [F] | 5.100

NCC1C=CC=CC1=O:

- C-C: [CH2]N + O=C1[CH]C=CC=C1 | 2.265
- C-H: NC[C]1C=CC=CC1=O + [H] | 2.928
- C-N: [NH2] + [CH2]C1C=CC=CC1=O | 3.784
- C-H: N[CH]C1C=CC=CC1=O + [H] | 3.938
- N-H: [NH]CC1C=CC=CC1=O + [H] | 4.344
- C-H: NCC1[C]=CC=CC1=O + [H] | 4.778
- C-H: NCC1C=C[C]=CC1=O + [H] | 4.779
- C-H: NCC1C=[C]C=CC1=O + [H] | 4.875
- C-H: NCC1C=CC=[C]C1=O + [H] | 4.937